## Computed reaction thermochemistry (gas phase, 298.15 K, machine-learned potential, ±0.6 kcal/mol)

{"reaction": "C#CCN=CCC(C)=O + ClCl -> C#CCN=CCC(=O)CCl + Cl", "delta_h_kcal_per_mol": -25.8, "gibbs_energy_of_reaction_kcal_per_mol": -24.7}
{"reaction": "C#CCN=CCC(N)=O + ClCl -> C#CCN=CC(Cl)C(N)=O + Cl", "delta_h_kcal_per_mol": -25.0, "gibbs_energy_of_reaction_kcal_per_mol": -24.6}
{"reaction": "C#CCN=CCC1CC1 + [H][H] -> C#CCNCCC1CC1", "delta_h_kcal_per_mol": -21.7, "gibbs_energy_of_reaction_kcal_per_mol": -12.9}
{"reaction": "C#CCN=CCC=O + ClCl -> C#CCN=CC(Cl)C=O + Cl", "delta_h_kcal_per_mol": -26.0, "gibbs_energy_of_reaction_kcal_per_mol": -25.5}
{"reaction": "C#CCN=CCCN + ClCl -> C#CCN=CCC(N)Cl + Cl", "delta_h_kcal_per_mol": -34.7, "gibbs_energy_of_reaction_kcal_per_mol": -34.0}
{"reaction": "C#CCN=CCNC(C)=O + C -> C#CCN=C + CCNC(C)=O", "delta_h_kcal_per_mol": 9.7, "gibbs_energy_of_reaction_kcal_per_mol": 7.3}